Heats of reaction (computed, gas phase, 298.15 K, ±1 kcal/mol):

reaction	type	heat of reaction (kcal/mol)
Nc1cccc(S(=O)(=O)NC[N+](=O)[O-])c1 + nitric acid, O[N+](=O)[O-] -> Nc1cc(S(=O)(=O)NC[N+](=O)[O-])ccc1[N+](=O)[O-] + water, O	nitration of the aromatic ring with nitric acid	-29.7
Nc1cccc(S(=O)(=O)NC[N+](=O)[O-])c1 + nitric acid, O[N+](=O)[O-] -> Nc1ccc([N+](=O)[O-])c(S(=O)(=O)NC[N+](=O)[O-])c1 + water, O	nitration of the aromatic ring with nitric acid	-25.7
Nc1cccc(S(=O)(=O)NCc2ccccc2)c1 + nitric acid, O[N+](=O)[O-] -> Nc1cc([N+](=O)[O-])cc(S(=O)(=O)NCc2ccccc2)c1 + water, O	nitration of the aromatic ring with nitric acid	-30.4
Nc1cccc(S(=O)(=O)NCc2ccccc2)c1 + chlorine, ClCl -> Nc1cccc(S(=O)(=O)NC(Cl)c2ccccc2)c1 + hydrogen chloride, Cl	chlorination of a saturated carbon	-28.8
O=C(O)CNS(=O)(=O)c1cccc(Br)c1 + methylamine, CN -> CNC(=O)CNS(=O)(=O)c1cccc(Br)c1 + water, O	condensation of the acid with methylamine	-6.8
O=C(O)CNS(=O)(=O)c1cccc(Br)c1 + chlorine, ClCl -> O=C(O)CNS(=O)(=O)c1ccc(Cl)c(Br)c1 + hydrogen chloride, Cl	chlorination of the aromatic ring	-27.0
O=C(O)CNS(=O)(=O)c1cccc(C(=O)O)c1 + methane, C -> acetic acid, CC(=O)O + CNS(=O)(=O)c1cccc(C(=O)O)c1	exchange of groups with methane	2.9
O=C(O)CNS(=O)(=O)c1cccc(C(=O)O)c1 + chlorine, ClCl -> O=C(O)CNS(=O)(=O)c1ccc(Cl)c(C(=O)O)c1 + hydrogen chloride, Cl	chlorination of the aromatic ring	-22.7
O=C(O)CNS(=O)(=O)c1cccc(C(F)(F)F)c1 + nitric acid, O[N+](=O)[O-] -> O=C(O)CNS(=O)(=O)c1cc(C(F)(F)F)ccc1[N+](=O)[O-] + water, O	nitration of the aromatic ring with nitric acid	-22.9
O=C(O)CNS(=O)(=O)c1cccc(C(F)(F)F)c1 + chlorine, ClCl -> O=C(O)C(Cl)NS(=O)(=O)c1cccc(C(F)(F)F)c1 + hydrogen chloride, Cl	chlorination of a saturated carbon	-24.7
O=C(O)CNS(=O)(=O)c1cccc(C2CC2)c1 + hydrogen, [H][H] -> CC(C)c1cccc(S(=O)(=O)NCC(=O)O)c1	opening of the three-membered ring with hydrogen	-37.8
O=C(O)CNS(=O)(=O)c1cccc(C2CC2)c1 + chlorine, ClCl -> O=C(O)C(Cl)NS(=O)(=O)c1cccc(C2CC2)c1 + hydrogen chloride, Cl	chlorination of a saturated carbon	-27.4